# Computed geometry (gas phase, Å, at the energy minimum)

## CC[C@@H]1CC[C@@H]2CO[C@@H](/N=C/[C@@]34CCC[C@@H]3C4)C[C@@H](C)[C@@]12F, C19H30FNO

Rotational constants (GHz): 0.838, 0.113, 0.108

52
CC[C@@H]1CC[C@@H]2CO[C@@H](/N=C/[C@@]34CCC[C@@H]3C4)C[C@@H](C)[C@@]12F
H -2.0881 -3.0096 -2.9530
H 5.3978 2.8564 0.9986
H 5.2187 0.0075 0.1742
C -4.7591 0.0086 -0.6613
C -1.6545 0.8457 -0.4040
H -1.8027 1.5311 -2.4800
H 6.5517 0.7098 2.8143
H -4.9026 -0.6362 0.2072
H -6.8659 0.4665 -0.9019
H 3.1290 2.4916 2.0086
H 0.0058 1.7335 0.6173
H -6.3282 -0.9233 -1.8380
H 4.5895 0.4972 3.8810
H -5.9074 0.7047 -2.3616
C -0.5989 0.8298 0.7154
H -0.1277 -1.1877 1.3045
C -1.3848 -1.4417 -1.6066
H 0.5001 -2.4582 -1.7100
C 6.2023 1.0169 1.8293
C -3.7528 -1.9692 -1.9486
H 5.7620 2.9733 2.7179
C 5.3776 2.3089 1.9430
H -0.9123 2.6001 -1.4041
C -2.2386 -0.5252 -0.7350
H 2.7790 0.6768 3.6572
H 7.0837 1.1414 1.2029
C 3.8647 0.3809 1.7795
O 0.7180 -0.8417 -0.5213
C -3.5818 -0.5142 -1.4702
H -4.5350 1.0064 -0.2790
H -3.4492 0.1294 -2.3457
C 3.9663 1.8391 2.2123
H -0.3107 -2.5920 -0.1441
C 0.3557 -0.3677 0.7674
H 2.8197 -0.5045 0.0674
C 5.2299 -0.0310 1.2670
C -0.0913 -1.9123 -0.9740
H 5.5057 -1.0454 1.5586
C -6.0386 0.0667 -1.4863
C 2.6629 -0.0843 1.0624
H -4.3871 -2.5119 -1.2468
C 3.7672 0.7617 3.2307
H -2.2546 -3.3841 -1.2458
C -2.3364 -2.5839 -1.9821
F -2.4603 -1.1976 0.4918
H -2.4859 1.4461 -0.0264
H -0.1648 1.1060 -1.9599
H -4.2403 -2.0129 -2.9209
H -1.1397 -0.8692 -2.5038
C -1.1044 1.5547 -1.6433
H -1.0809 0.8824 1.6911
N 1.4972 0.0303 1.5543

## CC[C@@H]1CC[C@@H]2N[C@@H]([N+](=O)[O-])OC[C@H]2C1, C10H18N2O3

Rotational constants (GHz): 1.137, 0.343, 0.320

33
CC[C@@H]1CC[C@@H]2N[C@@H]([N+](=O)[O-])OC[C@H]2C1
H -0.4106 -3.0991 -2.4850
H 0.4726 -1.9776 0.9137
C 0.0171 -1.2068 0.2860
H 1.2862 1.8923 -1.4887
C -0.0631 0.1029 1.0830
H -1.4157 -0.5662 2.6447
O -3.6030 2.0427 0.9758
C 0.0350 1.3063 0.1595
C -1.3643 0.1810 1.8565
O -2.4468 3.4901 -0.1520
N -0.1424 2.5100 0.9704
H -0.7655 1.2236 -0.5923
H -1.4063 3.4248 2.3312
O -1.5211 1.4399 2.5249
H 2.0746 -2.7902 -0.7165
C 1.9485 -0.0545 -0.8004
H -0.0839 3.3503 0.4105
C -1.3336 2.5240 1.7276
C 0.8321 -1.0721 -1.0111
N -2.5946 2.6826 0.7547
H -0.2604 -3.6935 -0.8339
C 0.2990 -3.4583 -1.7386
H 0.7680 0.1709 1.7898
C 1.3787 -2.4175 -1.4744
H 0.1718 -0.6912 -1.7991
H 2.6162 -0.0413 -1.6627
H -0.9920 -1.5538 0.0509
H 0.7317 -4.3862 -2.1091
H 1.9641 -2.2634 -2.3839
H -2.2117 0.0338 1.1813
C 1.3906 1.3519 -0.5462
H 2.0780 1.9222 0.0796
H 2.5506 -0.3775 0.0538